Computed conformers (gas phase, atoms numbered as in the SMILES, hydrogens last, ±0.004 eV)

**COC(=O)[C@@]12NCCC[C@@H]1[C@H](NC(=O)n1ncnc1N)S[C@@H]2CO**

conformer: shape | ΔE (eV)
1: C1-O2-C3-O4 3°; O2-C3-C5-N6 -175°; C10-C11-N12-C13 97°; C11-N12-C13-O14 -1°; N12-C13-N15-N16 -2°; C3 on C5 axial; C22 on C5 equatorial; C11 on C10 axial; hydrogen bond N20-H···O14 2.07 Å | 0.000
2: C1-O2-C3-O4 1°; O2-C3-C5-N6 -156°; C10-C11-N12-C13 122°; C11-N12-C13-O14 -2°; N12-C13-N15-N16 -2°; hydrogen bond N12-H···N6 2.24 Å; hydrogen bond N20-H···O14 2.06 Å | 0.054
3: C1-O2-C3-O4 -2°; O2-C3-C5-N6 12°; C10-C11-N12-C13 130°; C11-N12-C13-O14 -3°; N12-C13-N15-N16 -2°; hydrogen bond N12-H···N6 2.20 Å; hydrogen bond N20-H···O14 2.05 Å | 0.062
4: C1-O2-C3-O4 0°; O2-C3-C5-N6 29°; C10-C11-N12-C13 124°; C11-N12-C13-O14 -1°; N12-C13-N15-N16 5°; hydrogen bond N12-H···N6 2.22 Å; hydrogen bond N20-H···O14 2.05 Å | 0.086
5: C1-O2-C3-O4 0°; O2-C3-C5-N6 -42°; C10-C11-N12-C13 118°; C11-N12-C13-O14 -4°; N12-C13-N15-N16 -3°; C3 on C5 equatorial; C22 on C5 axial; C11 on C10 equatorial; hydrogen bond N20-H···O14 2.07 Å | 0.146

**COC(=O)[C@@]12OCSC[C@@H](F)[C@H]1N[C@@H](C)C[C@@]2(C(C)C)N(C)C**

1: C1-O2-C3-O4 -3°; O2-C3-C5-O6 5°; C16-C17-C18-C19 53°; C16-C17-N21-C22 -27°; C3 on C5 axial; O6 on C5 equatorial; C10 on C12 equatorial; C15 on C14 equatorial; C18 on C17 axial; N21 on C17 equatorial; hydrogen bond N13-H···O4 2.23 Å | 0.000
2: C1-O2-C3-O4 3°; O2-C3-C5-O6 5°; C16-C17-C18-C19 46°; C16-C17-N21-C22 173°; C3 on C5 axial; O6 on C5 equatorial; C10 on C12 equatorial; C15 on C14 equatorial; C18 on C17 axial; N21 on C17 equatorial; hydrogen bond N13-H···O4 2.22 Å | 0.113
3: C1-O2-C3-O4 -4°; O2-C3-C5-O6 -179°; C16-C17-C18-C19 -83°; C16-C17-N21-C22 173°; C3 on C5 axial; O6 on C5 equatorial; C10 on C12 equatorial; C15 on C14 equatorial; C18 on C17 axial; N21 on C17 equatorial | 0.135
4: C1-O2-C3-O4 2°; O2-C3-C5-O6 -176°; C16-C17-C18-C19 55°; C16-C17-N21-C22 -28°; C3 on C5 axial; O6 on C5 equatorial; C10 on C12 equatorial; C15 on C14 equatorial; C18 on C17 axial; N21 on C17 equatorial | 0.218

**COC(=O)[C@@]12S[C@@](N)(Cc3ccc[nH]3)O[C@H]1SC[C@@H]2N**

1: C1-O2-C3-O4 2°; O2-C3-C5-S6 -56°; S6-C7-N8-H24 18°; S6-C7-C9-C10 -175°; C7-C9-C10-C11 120°; hydrogen bond N14-H···O15 2.27 Å | 0.000
2: C1-O2-C3-O4 2°; O2-C3-C5-S6 -57°; S6-C7-N8-H24 28°; S6-C7-C9-C10 -176°; C7-C9-C10-C11 120°; hydrogen bond N14-H···O15 2.28 Å | 0.012
3: C1-O2-C3-O4 -1°; O2-C3-C5-S6 -59°; S6-C7-N8-H24 -173°; S6-C7-C9-C10 75°; C7-C9-C10-C11 -128°; hydrogen bond N14-H···O15 2.29 Å | 0.036
4: C1-O2-C3-O4 -4°; O2-C3-C5-S6 136°; S6-C7-N8-H24 -39°; S6-C7-C9-C10 -65°; C7-C9-C10-C11 -99° | 0.076
5: C1-O2-C3-O4 -3°; O2-C3-C5-S6 133°; S6-C7-N8-H24 -173°; S6-C7-C9-C10 -51°; C7-C9-C10-C11 135°; hydrogen bond N14-H···N8 2.26 Å | 0.094